**Isomers (computed, gas phase, 298.15 K)**

C10H9NO2S2 (±0.03 eV)

isomer: enthalpy above the lowest of these (eV)
- C#CCSSCc1ccc([N+](=O)[O-])cc1: 4.788
- CS(=O)(=O)c1csc(-c2ccccc2)n1: 0.831
- OCc1ccc(S)cc1Oc1ccns1: 1.526
- N#Cc1ccc(CSSCC(=O)O)cc1: 0.000
- CSc1occ2c(S)ccc(C(N)=O)c12: 0.795
- CS(=O)(=O)c1ccc2ccc(S)nc2c1: 0.559
- CS(=O)(=O)c1ccc2ccc(S)cc2n1: 0.710
- CS(=O)(=O)c1cc2ncccc2cc1S: 0.715
- CS(=O)(=O)c1nc(-c2ccccc2)cs1: 0.969

C12H22N2 (±0.01 eV)

- C1CN[C@H]2[C@H](C1)CCCN[C@@H]1CC[C@H]21: 0.023
- C1CN[C@H]2[C@H](C1)CCCN[C@H]1CC[C@H]21: 0.000
- C1CN[C@H]2[C@H](C1)CCCN[C@@H]1CC[C@@H]21: 0.307
- C1CN[C@H]2[C@@H](C1)CCCN[C@H]1CC[C@H]21: 0.107

C6H11NO2 (±0.008 eV)

- C1CO[C@H]2OCN[C@H]2C1: 0.000
- C1CO[C@H]2OCN[C@@H]2C1: 0.286

C7H12FN (±0.008 eV)

- C=C[C@H](N)C[C@@H](F)C=C: 0.005
- C=C[C@H](F)C[C@H](N)C=C: 0.000

C15H17F (±0.011 eV)

- Fc1ccc([C@H]2C[C@@H]2/C=C/C2CCC2)cc1: 0.000
- Fc1ccc([C@H]2C[C@H]2/C=C/C2CCC2)cc1: 0.002
- Fc1ccc([C@H]2C[C@H]2/C=C\C2CCC2)cc1: 0.057
- Fc1ccc([C@H]2C[C@@H]2/C=C\C2CCC2)cc1: 0.062

C18H29NO2S (±0.014 eV)

- CO[C@H]1CC[C@H]2C[C@H](/C=C/[C@H]3CCCNC3)[C@@H](C=O)[C@@H]2SC1: 0.000
- CO[C@H]1CC[C@H]2C[C@H](/C=C\[C@H]3CCCNC3)[C@@H](C=O)[C@@H]2SC1: 0.017
- CO[C@H]1CC[C@@H]2C[C@H](/C=C/[C@H]3CCCNC3)[C@@H](C=O)[C@@H]2SC1: 0.077
- CO[C@H]1CC[C@H]2C[C@H](/C=C\[C@H]3CCCNC3)[C@H](C=O)[C@@H]2SC1: 0.125

C8H12O2 (±0.02 eV)

- O=C(O)[C@H]1CCC[C@H]2C[C@H]21: 0.000
- C1C[C@H]2[C@H](O1)O[C@H]1CC[C@@H]21: 1.876
- COc1ccoc1C(C)C: 1.115
- C#C[C@H]1CCOC[C@@H]1OC: 2.531
- CC(C)(C)c1cc(O)co1: 0.531
- C#C[C@H]1CCC[C@H](O)[C@@H]1O: 1.392
- O=CC[C@]12CC[C@H]1CCO2: 1.106
- CC(=O)CC(=O)C1CCC1: 0.773

C4H8ClNOS (±0.016 eV)

- CO/C(CS)=N/CCl: 1.146
- CN(CCl)C(=O)CS: 0.353
- CSCC(=O)NCCl: 0.059
- NCCSC(=O)CCl: 0.574
- CSCNC(=O)CCl: 0.157
- CN(CS)C(=O)CCl: 0.456
- O=C(CCCl)NCS: 0.032
- O=C(CS)NCCCl: 0.000